## Conformers, calculated (isolated molecules, atoms numbered as in the SMILES, hydrogens last, ±0.1 kcal/mol)

### CSCNC[C@@]12C[C@@H](C(F)F)O[C@H]1CCS2

{"conformer": "1", "shape": "C1-S2-C3-N4 -64°; S2-C3-N4-C5 -76°; C3-N4-C5-C6 175°; N4-C5-C6-C7 -50°; C7-C8-C9-F10 -178°", "relative_energy_kcal_per_mol": 0.00}
{"conformer": "2", "shape": "C1-S2-C3-N4 72°; S2-C3-N4-C5 -177°; C3-N4-C5-C6 178°; N4-C5-C6-C7 -48°; C7-C8-C9-F10 -175°; hydrogen bond N4-H···O12 2.29 Å", "relative_energy_kcal_per_mol": 0.37}
{"conformer": "3", "shape": "C1-S2-C3-N4 -149°; S2-C3-N4-C5 57°; C3-N4-C5-C6 86°; N4-C5-C6-C7 57°; C7-C8-C9-F10 -69°", "relative_energy_kcal_per_mol": 1.55}
{"conformer": "4", "shape": "C1-S2-C3-N4 -173°; S2-C3-N4-C5 60°; C3-N4-C5-C6 89°; N4-C5-C6-C7 57°; C7-C8-C9-F10 49°", "relative_energy_kcal_per_mol": 1.56}
{"conformer": "5", "shape": "C1-S2-C3-N4 66°; S2-C3-N4-C5 -180°; C3-N4-C5-C6 161°; N4-C5-C6-C7 57°; C7-C8-C9-F10 -72°", "relative_energy_kcal_per_mol": 1.80}

### COc1ccc([C@@H]2C(=O)N[C@@H]2C(=O)O)cc1

{"conformer": "1", "shape": "C1-O2-C3-C4 -1°; C5-C6-C7-C8 23°; N10-C11-C12-O13 -7°; C11-C12-O14-H25 176°", "relative_energy_kcal_per_mol": 0.00}
{"conformer": "2", "shape": "C1-O2-C3-C4 0°; C5-C6-C7-C8 -154°; N10-C11-C12-O13 -5°; C11-C12-O14-H25 177°", "relative_energy_kcal_per_mol": 0.21}
{"conformer": "3", "shape": "C1-O2-C3-C4 178°; C5-C6-C7-C8 169°; N10-C11-C12-O13 161°; C11-C12-O14-H25 -175°", "relative_energy_kcal_per_mol": 1.09}

### COc1ccc([C@@H]2C(=O)N[C@H]2C(=O)O)cc1

{"conformer": "1", "shape": "C1-O2-C3-C4 179°; C5-C6-C7-C8 151°; N10-C11-C12-O13 0°; C11-C12-O14-H25 -179°", "relative_energy_kcal_per_mol": 0.00}
{"conformer": "2", "shape": "C1-O2-C3-C4 -179°; C5-C6-C7-C8 45°; N10-C11-C12-O13 2°; C11-C12-O14-H25 -179°", "relative_energy_kcal_per_mol": 0.26}
{"conformer": "3", "shape": "C1-O2-C3-C4 0°; C5-C6-C7-C8 148°; N10-C11-C12-O13 1°; C11-C12-O14-H25 -179°", "relative_energy_kcal_per_mol": 0.28}
{"conformer": "4", "shape": "C1-O2-C3-C4 179°; C5-C6-C7-C8 155°; N10-C11-C12-O13 -169°; C11-C12-O14-H25 177°", "relative_energy_kcal_per_mol": 0.80}